**Conformers, calculated (isolated molecules, atoms numbered as in the SMILES, hydrogens last, machine-learned potential, ±0.1 kcal/mol)**

Br[C@H]1CC[C@@H](CCC[C@H]2CCCCN2)C1:

| conformer | shape | ΔE (kcal/mol) |
| --- | --- | --- |
| 1 | C4-C5-C6-C7 -62°; C5-C6-C7-C8 -176°; C6-C7-C8-C9 -174°; C7-C8-C9-C10 179°; C8 on C9 equatorial | 0.00 |
| 2 | C4-C5-C6-C7 -173°; C5-C6-C7-C8 176°; C6-C7-C8-C9 175°; C7-C8-C9-C10 168°; C8 on C9 equatorial | 0.92 |
| 3 | C4-C5-C6-C7 -174°; C5-C6-C7-C8 -180°; C6-C7-C8-C9 57°; C7-C8-C9-C10 53°; C8 on C9 equatorial | 0.99 |
| 4 | C4-C5-C6-C7 -178°; C5-C6-C7-C8 178°; C6-C7-C8-C9 -175°; C7-C8-C9-C10 -61°; C8 on C9 equatorial | 1.19 |
| 5 | C4-C5-C6-C7 -158°; C5-C6-C7-C8 -64°; C6-C7-C8-C9 -174°; C7-C8-C9-C10 175°; C8 on C9 equatorial | 1.38 |

CN(C)COC(=O)[C@H](N)N(C)C:

| conformer | shape | ΔE (kcal/mol) |
| --- | --- | --- |
| 1 | C1-N2-C4-O5 -61°; N2-C4-O5-C6 -100°; C4-O5-C6-O7 -2°; O5-C6-C8-N9 -150°; C6-C8-N9-H22 -161° | 0.00 |
| 2 | C1-N2-C4-O5 65°; N2-C4-O5-C6 178°; C4-O5-C6-O7 0°; O5-C6-C8-N9 33°; C6-C8-N9-H22 -169° | 1.10 |
| 3 | C1-N2-C4-O5 -64°; N2-C4-O5-C6 -175°; C4-O5-C6-O7 -1°; O5-C6-C8-N9 63°; C6-C8-N9-H22 65° | 2.02 |
| 4 | C1-N2-C4-O5 65°; N2-C4-O5-C6 -179°; C4-O5-C6-O7 -2°; O5-C6-C8-N9 -45°; C6-C8-N9-H22 52° | 2.24 |
| 5 | C1-N2-C4-O5 69°; N2-C4-O5-C6 176°; C4-O5-C6-O7 -1°; O5-C6-C8-N9 -151°; C6-C8-N9-H22 -161° | 3.36 |

COC[C@H](O)CS(C)(=O)=O:

| conformer | shape | ΔE (kcal/mol) |
| --- | --- | --- |
| 1 | C1-O2-C3-C4 178°; O2-C3-C4-O5 -175°; C3-C4-O5-H17 -175°; C3-C4-C6-S7 -171°; C4-C6-S7-C8 76°; hydrogen bond O5-H···O9 2.00 Å | 0.00 |
| 2 | C1-O2-C3-C4 177°; O2-C3-C4-O5 -56°; C3-C4-O5-H17 48°; C3-C4-C6-S7 -167°; C4-C6-S7-C8 -72°; hydrogen bond O5-H···O2 2.20 Å | 0.36 |
| 3 | C1-O2-C3-C4 176°; O2-C3-C4-O5 -179°; C3-C4-O5-H17 -175°; C3-C4-C6-S7 -169°; C4-C6-S7-C8 -169°; hydrogen bond O5-H···O10 2.03 Å | 0.74 |
| 4 | C1-O2-C3-C4 174°; O2-C3-C4-O5 178°; C3-C4-O5-H17 -74°; C3-C4-C6-S7 62°; C4-C6-S7-C8 -89°; hydrogen bond O5-H···O10 1.99 Å | 0.79 |
| 5 | C1-O2-C3-C4 175°; O2-C3-C4-O5 58°; C3-C4-O5-H17 -41°; C3-C4-C6-S7 -67°; C4-C6-S7-C8 -168°; hydrogen bond O5-H···O2 2.22 Å | 1.50 |